Calculated positions (Å) and forces (eV/Å, ±0.009), distorted molecules. Atoms in the order of the SMILES, hydrogens last

## C#CC[C@@H]1C=C1C(=O)O

Energy above the relaxed shape: 0.269 eV

Positions:
C1 0.225 -1.949 3.105
C2 0.473 -1.119 2.288
C3 0.703 -0.149 1.218
C4 -0.537 0.066 0.354
C5 -0.832 -0.761 -0.896
C6 -0.394 0.468 -1.033
C7 -0.057 1.555 -1.989
O8 0.356 2.593 -1.661
O9 -0.206 1.138 -3.293
H10 0.025 -2.673 3.890
H11 1.554 -0.514 0.558
H12 1.055 0.786 1.633
H13 -1.353 0.451 0.931
H14 -1.142 -1.714 -1.201
H15 0.092 1.834 -3.838

Forces:
C1 -0.455 -1.635 1.848
C2 0.274 1.054 -1.223
C3 0.950 -0.926 -0.999
C4 0.567 -0.204 0.744
C5 0.799 1.665 1.108
C6 -0.532 -0.250 -1.945
C7 -0.756 -3.543 -0.897
O8 0.963 2.967 0.623
O9 -0.593 -1.117 1.911
H10 0.164 0.598 -0.699
H11 -0.973 0.314 0.717
H12 -0.087 0.336 0.145
H13 -0.565 0.109 0.199
H14 -0.301 -0.781 -0.528
H15 0.547 1.412 -1.005

## O=C(O)N(C1CC1)[N+](=O)[O-]

Energy above the relaxed shape: 2.055 eV

Positions:
O1 -1.984 -0.492 -1.233
C2 -1.538 0.540 -0.834
O3 -2.187 1.684 -0.827
N4 -0.205 0.548 -0.280
C5 0.543 -0.679 -0.277
C6 1.220 -1.060 1.004
C7 -0.010 -1.789 0.557
N8 0.317 1.736 -0.179
O9 1.756 1.584 -0.161
O10 -0.039 2.787 -0.074
H11 -1.597 2.378 -0.470
H12 1.026 -0.920 -1.212
H13 2.181 -1.540 0.919
H14 1.119 -0.374 1.831
H15 -0.931 -1.592 1.080
H16 0.083 -2.784 0.153

Forces:
O1 -0.107 0.148 -0.118
C2 -0.454 -1.327 0.044
O3 0.141 0.243 0.060
N4 -3.963 -0.373 -0.599
C5 0.683 0.054 0.218
C6 -0.084 0.017 -0.073
C7 -0.141 0.030 0.044
N8 14.767 -7.272 0.016
O9 -4.497 0.206 -0.130
O10 -5.746 7.885 0.679
H11 -0.547 0.195 -0.101
H12 -0.036 0.170 0.030
H13 0.007 0.031 -0.024
H14 0.023 0.022 -0.042
H15 -0.017 -0.033 0.042
H16 -0.027 0.006 -0.046

## OB(O)[C@@H]1CCC=C[C@H]1c1ccncc1

Energy above the relaxed shape: 9.812 eV

Positions:
O1 0.119 0.141 2.764
B2 0.645 0.881 1.877
O3 0.830 2.227 1.999
C4 1.084 0.252 0.564
C5 2.398 0.770 0.089
C6 2.879 0.046 -1.264
C7 1.668 -0.300 -2.235
C8 0.406 -0.048 -2.011
C9 -0.161 0.373 -0.538
C10 -1.178 -0.040 -0.206
C11 -1.422 -1.598 -0.442
C12 -2.580 -2.088 0.000
N13 -3.687 -1.647 0.710
C14 -3.466 -0.235 0.770
C15 -2.450 0.457 0.434
H16 -0.154 -0.701 2.852
H17 0.501 2.388 3.010
H18 1.120 -0.914 0.419
H19 2.132 1.855 -0.346
H20 3.162 0.564 0.757
H21 3.318 -1.020 -0.977
H22 3.630 0.652 -1.745
H23 1.954 -0.448 -3.362
H24 -0.152 -0.038 -2.872
H25 -0.420 1.573 -0.723
H26 -0.635 -2.113 -0.751
H27 -2.894 -3.312 0.061
H28 -4.379 0.397 0.999
H29 -2.126 1.486 0.460

Forces:
O1 -0.939 2.791 4.340
B2 1.143 0.843 -2.695
O3 -1.398 0.292 4.455
C4 -0.689 -3.152 -3.122
C5 -1.976 1.556 -5.871
C6 -1.757 -3.117 1.244
C7 3.903 1.361 -1.396
C8 0.129 0.526 3.871
C9 21.782 13.629 -9.160
C10 -25.101 -16.499 7.292
C11 -1.333 7.069 2.046
C12 -4.512 -7.132 2.672
N13 3.156 4.625 -1.848
C14 -7.481 -2.819 1.906
C15 9.724 2.830 -3.537
H16 -0.938 -3.926 -0.369
H17 1.159 -0.049 -3.591
H18 0.083 1.689 1.396
H19 1.394 -1.737 1.801
H20 1.387 0.701 1.626
H21 -0.402 2.186 -0.517
H22 0.148 -0.088 -0.341
H23 -0.389 -0.014 2.258
H24 -2.348 -0.121 -1.327
H25 1.332 -1.757 0.515
H26 2.867 -2.513 -1.738
H27 2.007 2.829 -1.098
H28 0.980 -1.111 0.411
H29 -1.929 1.103 0.777

## C=C(/C=C/c1ccc(C)cc1)C1CC1

Energy above the relaxed shape: 11.663 eV

Positions:
C1 -0.863 -1.535 -3.526
C2 -0.620 -1.644 -2.277
C3 -0.104 -0.526 -1.404
C4 -0.083 -0.299 -0.159
C5 0.600 0.714 0.706
C6 1.186 1.985 0.081
C7 1.679 2.672 0.771
C8 1.742 2.754 2.154
C9 2.190 4.149 2.935
C10 1.165 1.691 2.788
C11 0.562 0.679 1.955
C12 -1.239 -2.843 -1.229
C13 -2.404 -2.806 -0.720
C14 -2.096 -3.684 -1.677
H15 -1.381 -2.466 -4.137
H16 -0.573 -0.768 -4.065
H17 0.201 0.240 -1.960
H18 -0.332 -1.145 0.409
H19 1.068 1.900 -0.994
H20 1.806 3.803 0.275
H21 3.183 4.364 2.459
H22 2.370 3.599 3.936
H23 1.502 4.874 2.877
H24 1.404 1.636 3.896
H25 0.387 -0.187 2.505
H26 -0.331 -3.442 -0.734
H27 -3.171 -1.872 -0.850
H28 -2.623 -3.192 0.338
H29 -2.654 -3.577 -2.730
H30 -2.181 -4.650 -1.741

Forces:
C1 -2.878 -6.231 -2.271
C2 -1.132 -1.142 7.967
C3 -0.907 -1.929 -4.576
C4 1.397 -0.644 5.312
C5 -0.633 2.006 -9.200
C6 -13.559 -22.337 -16.561
C7 12.049 24.119 13.372
C8 -0.642 1.738 2.527
C9 3.870 -7.640 -0.391
C10 1.585 0.827 1.031
C11 1.583 0.012 7.973
C12 19.416 4.738 -3.245
C13 -13.166 5.504 10.642
C14 -7.804 -4.752 -11.322
H15 1.293 2.495 1.682
H16 1.321 3.686 -2.584
H17 1.497 3.148 -2.727
H18 -0.846 -1.048 1.270
H19 0.194 1.010 0.053
H20 0.811 -2.408 1.051
H21 -0.992 0.394 0.709
H22 -0.281 2.021 -1.011
H23 -2.440 2.475 -0.017
H24 -1.185 -0.437 -1.331
H25 -1.259 -1.556 0.557
H26 -1.698 2.044 -0.473
H27 2.020 -2.279 -0.154
H28 0.603 0.600 -1.417
H29 1.245 0.993 1.687
H30 0.540 -5.409 1.449

## C#CCNC(=S)NNC(C)=O

Energy above the relaxed shape: 0.490 eV

Positions:
C1 -3.133 -1.514 -1.912
C2 -1.976 -1.487 -1.944
C3 -0.498 -1.568 -1.849
N4 -0.043 -0.959 -0.623
C5 1.256 -0.796 -0.338
S6 2.494 -1.271 -1.289
N7 1.520 -0.179 0.910
N8 0.553 0.192 1.779
C9 0.139 1.461 2.014
C10 0.567 2.507 0.998
O11 -0.583 1.726 2.941
H12 -4.252 -1.458 -1.959
H13 -0.137 -2.586 -1.910
H14 -0.046 -1.025 -2.676
H15 -0.746 -0.621 0.079
H16 2.457 -0.102 1.150
H17 0.358 -0.492 2.534
H18 1.613 2.625 1.075
H19 0.359 2.135 -0.039
H20 0.083 3.436 1.134

Forces:
C1 -7.556 0.235 -0.160
C2 6.274 -0.322 0.289
C3 -0.609 0.522 -0.430
N4 -1.031 0.836 1.706
C5 -0.381 0.597 1.562
S6 0.574 -0.164 -0.438
N7 -1.465 -0.527 -2.393
N8 -0.377 -2.179 1.352
C9 -0.346 1.932 -0.836
C10 -0.525 -1.884 -1.197
O11 -0.266 -0.247 0.643
H12 2.042 -0.168 0.138
H13 -0.092 -0.304 -0.023
H14 0.029 -0.042 -0.173
H15 1.071 -0.558 -1.112
H16 1.751 0.137 0.456
H17 0.005 0.850 -0.648
H18 1.282 0.271 -0.041
H19 0.217 0.305 0.857
H20 -0.594 0.706 0.450

## C#C[C@@H](Cc1ccc(OC)cc1)N=O

Energy above the relaxed shape: 0.481 eV

Positions:
C1 -4.452 -2.773 -0.961
C2 -3.384 -2.361 -0.634
C3 -2.136 -1.754 -0.222
C4 -1.769 -0.512 -0.982
C5 -0.436 0.040 -0.599
C6 -0.231 1.022 0.374
C7 0.985 1.466 0.710
C8 2.158 0.991 0.053
O9 3.417 1.354 0.300
C10 3.546 2.337 1.394
C11 2.008 -0.028 -0.911
C12 0.731 -0.427 -1.222
N13 -2.314 -1.335 1.238
O14 -1.524 -1.889 2.027
H15 -5.322 -3.225 -1.318
H16 -1.331 -2.507 -0.255
H17 -2.547 0.276 -0.816
H18 -1.791 -0.744 -2.050
H19 -1.136 1.407 0.835
H20 1.024 2.274 1.451
H21 3.170 1.970 2.368
H22 4.628 2.504 1.467
H23 3.089 3.280 1.095
H24 2.909 -0.380 -1.359
H25 0.646 -1.190 -2.041

Forces:
C1 -0.560 -0.420 -0.318
C2 0.947 0.767 0.323
C3 0.499 -0.976 1.103
C4 -0.622 1.430 -0.415
C5 1.469 0.062 -0.236
C6 -3.013 -1.310 -0.918
C7 2.981 1.568 0.633
C8 -1.641 -1.067 -0.103
O9 0.398 1.534 1.861
C10 0.924 -0.589 -0.788
C11 -0.300 1.595 1.190
C12 -0.558 -1.691 -1.504
N13 1.572 -1.114 1.588
O14 -1.735 1.127 -2.086
H15 -0.734 -0.260 -0.164
H16 -0.131 0.317 0.026
H17 0.430 -0.717 -0.073
H18 0.018 -0.016 0.094
H19 0.286 0.180 0.238
H20 0.259 -0.473 -0.324
H21 -0.017 0.029 -0.714
H22 -0.370 -0.121 0.046
H23 -0.210 -0.144 0.132
H24 0.216 -0.404 -0.465
H25 -0.109 0.691 0.874